# Conformers (calculated, isolated molecules, atoms numbered as in the SMILES, hydrogens last, machine-learned potential, ±0.4 kJ/mol)

## CC(C)(CNN)c1cccc(C(F)F)c1[N+](=O)[O-]

conformer,shape,energy above the lowest (kJ/mol)
1,C1-C2-C4-N5 -66°; C2-C4-N5-N6 -89°; C4-N5-N6-H28 159°; C1-C2-C7-C8 19°; C10-C11-C12-F13 122°,0.0
2,C1-C2-C4-N5 61°; C2-C4-N5-N6 -180°; C4-N5-N6-H28 -32°; C1-C2-C7-C8 24°; C10-C11-C12-F13 121°,0.4
3,C1-C2-C4-N5 175°; C2-C4-N5-N6 179°; C4-N5-N6-H28 -159°; C1-C2-C7-C8 101°; C10-C11-C12-F13 101°,2.6
4,C1-C2-C4-N5 63°; C2-C4-N5-N6 -171°; C4-N5-N6-H28 -83°; C1-C2-C7-C8 24°; C10-C11-C12-F13 4°,3.3
5,C1-C2-C4-N5 -72°; C2-C4-N5-N6 -176°; C4-N5-N6-H28 149°; C1-C2-C7-C8 -21°; C10-C11-C12-F13 -3°,4.1

## CC/C=C\C=C/C(C)C

conformer,shape,energy above the lowest (kJ/mol)
1,C1-C2-C3-C4 -118°; C3-C4-C5-C6 180°; C5-C6-C7-C8 123°,0.0
2,C1-C2-C3-C4 110°; C3-C4-C5-C6 178°; C5-C6-C7-C8 118°,0.1
3,C1-C2-C3-C4 129°; C3-C4-C5-C6 57°; C5-C6-C7-C8 111°,8.9
4,C1-C2-C3-C4 124°; C3-C4-C5-C6 -63°; C5-C6-C7-C8 124°,9.4